Electron affinities of radicals (computed, isolated molecules, 298.15 K, ±0.4 kcal/mol):

radical: anion, electron affinity (kcal/mol)
[O]NC1CCCC1: [O-]NC1CCCC1, 11.5
O[N]C1CCCC1: O[N-]C1CCCC1, 9.1
[CH2]C(=O)Oc1cc(C(C)(C)C)c(C2CC2)o1: [CH2-]C(=O)Oc1cc(C(C)(C)C)c(C2CC2)o1, 51.2
C[CH]C=[O+][O-]: C[CH-]C=[O+][O-], 38.0